**Geometry and vibrations of CC#CCOCOC, C6H10O2 (calculated, isolated molecules, Å, at the energy minimum)**

18
CC#CCOCOC
C 1.8720 3.2550 0.6346
C 0.8670 2.3023 0.1740
C 0.0333 1.5188 -0.2082
C -0.9691 0.5473 -0.6555
O -1.3055 -0.3991 0.3509
C -0.2412 -1.2516 0.6769
O 0.1151 -2.1071 -0.3658
C -0.8971 -3.0529 -0.6603
H 2.5273 3.5475 -0.1835
H 1.4022 4.1512 1.0348
H 2.4851 2.8131 1.4178
H -0.6095 0.0333 -1.5491
H -1.8987 1.0550 -0.9002
H 0.6558 -0.6792 0.9137
H -0.5882 -1.8163 1.5447
H -1.1375 -3.6470 0.2256
H -1.8058 -2.5661 -1.0153
H -0.5050 -3.7041 -1.4352

Vibrational wavenumbers, cm⁻¹: 8, 35, 69, 110, 145, 191, 233, 266, 347, 362, 445, 549, 608, 772, 940, 960, 1022, 1057, 1059, 1100, 1140, 1168, 1186, 1192, 1247, 1306, 1345, 1394, 1420, 1436, 1478, 1491, 1494, 1497, 1499, 1516, 1523, 2316, 3014, 3036, 3049, 3050, 3086, 3103, 3117, 3124, 3125, 3150
Zero-point energy: 399.4 kJ/mol
Entropy at 298.15 K (vibrations below 60 cm^-1 counted as 60): 414.5 J/(mol K)
Rotational constants (GHz): 5.383, 0.842, 0.795